# Acidities of CCCOC(=O)CON=O, calculated (isolated molecules, 298.15 K, machine-learned potential, ±0.5 kcal/mol)

ion formed          atom  deprotonation enthalpy (kcal/mol)
CCCOC(=O)[CH-]ON=O  C     359.6